**Bonds broken and formed (calculated, gas phase, 298.15 K, bond dissociation enthalpies in kJ/mol, from a machine-learned potential, ±2 kJ/mol)**

NCN1CCC(O)CC1 + S -> OC1CCN(S)CC1 + CN: ΔH 49 kJ/mol
  broken: N-C in NCN1CCC(O)CC1 321, S-H in S 380
  formed: N-S in OC1CCN(S)CC1 264, C-H in CN 388

NCN1CCC([N+](=O)[O-])CC1 + Br -> O=[N+]([O-])C1CCN(Br)CC1 + CN: ΔH 98 kJ/mol
  broken: N-C in NCN1CCC([N+](=O)[O-])CC1 325, Br-H in Br 365
  formed: N-Br in O=[N+]([O-])C1CCN(Br)CC1 204, C-H in CN 388